# Reaction energies, calculated (isolated molecules, 298.15 K, machine-learned potential, ±3 kJ/mol)

reaction	type	reaction enthalpy (kJ/mol)
CC(O)CC(C)(C)N(C)C -> CC(=O)CC(C)(C)N(C)C + hydrogen, [H][H]	reverse of the hydrogenation of the C=O bond	52
CN(C)C(C)(C)CC(C)(O)C#N -> CC(=O)CC(C)(C)N(C)C + hydrogen cyanide, C#N	reverse of the addition of hydrogen cyanide to the carbonyl group	61
CN(C)C(C)(C)CC(C)(O)O -> CC(=O)CC(C)(C)N(C)C + water, O	reverse of the hydration of the carbonyl group	34
CN=C(C)CC(C)(C)N(C)C + water, O -> CC(=O)CC(C)(C)N(C)C + methylamine, CN	reverse of the imine formation with methylamine	0
CC(CC(C)(C)N(C)C)=NO + water, O -> CC(=O)CC(C)(C)N(C)C + hydroxylamine, NO	reverse of the oxime formation	46
CN(C)C(C)(C)CC(=O)CCl + hydrogen chloride, Cl -> CC(=O)CC(C)(C)N(C)C + chlorine, ClCl	reverse of the chlorination of a saturated carbon	110
CC(=O)CC(C)(CCl)N(C)C + hydrogen chloride, Cl -> CC(=O)CC(C)(C)N(C)C + chlorine, ClCl	reverse of the chlorination of a saturated carbon	113
CC(C)N(C)C + 2-butanone, CCC(C)=O -> CC(=O)CC(C)(C)N(C)C + methane, C	reverse of the exchange of groups with methane	-11
COc1ccc(C2C(Cl)CCC(Br)C2Br)cc1 -> COc1ccc(C2C=CCCC2Cl)cc1 + bromine, BrBr	reverse of the addition of bromine to the C=C bond	116
COc1ccc(C2(Cl)C=CCCC2Cl)cc1 + hydrogen chloride, Cl -> COc1ccc(C2C=CCCC2Cl)cc1 + chlorine, ClCl	reverse of the chlorination of a saturated carbon	120
COc1ccc(C2C=CCCC2Cl)c([N+](=O)[O-])c1 + water, O -> COc1ccc(C2C=CCCC2Cl)cc1 + nitric acid, O[N+](=O)[O-]	reverse of the nitration of the aromatic ring with nitric acid	116
COc1ccc(C2CC(O)CCC2Cl)cc1 -> COc1ccc(C2C=CCCC2Cl)cc1 + water, O	reverse of the addition of water to the C=C bond	42
COc1ccc(C2C(Cl)CCCC2Cl)cc1 -> COc1ccc(C2C=CCCC2Cl)cc1 + hydrogen chloride, Cl	reverse of the addition of hydrogen chloride to the C=C bond	62
COc1ccc(C2C=CCCC2O)cc1 + hydrogen chloride, Cl -> COc1ccc(C2C=CCCC2Cl)cc1 + water, O	reverse of the exchange of chlorine for hydroxyl	-17
COc1ccc(C2C=CCC=C2)cc1 + hydrogen chloride, Cl -> COc1ccc(C2C=CCCC2Cl)cc1	reverse of the loss of hydrogen chloride	-61
COc1ccc(C2C=CCCC2Cl)cc1Cl + hydrogen chloride, Cl -> COc1ccc(C2C=CCCC2Cl)cc1 + chlorine, ClCl	reverse of the chlorination of the aromatic ring	117
C=CCCC(Oc1ccccc1)C(Br)CBr -> C=CCCC(C=C)Oc1ccccc1 + bromine, BrBr	reverse of the addition of bromine to the C=C bond	120
C=CCC(Cl)C(C=C)Oc1ccccc1 + hydrogen chloride, Cl -> C=CCCC(C=C)Oc1ccccc1 + chlorine, ClCl	reverse of the chlorination of a saturated carbon	117
C=CCCC(C=C)Oc1ccc([N+](=O)[O-])cc1 + water, O -> C=CCCC(C=C)Oc1ccccc1 + nitric acid, O[N+](=O)[O-]	reverse of the nitration of the aromatic ring with nitric acid	130
C=CC(CCCCBr)Oc1ccccc1 -> C=CCCC(C=C)Oc1ccccc1 + hydrogen bromide, Br	reverse of the addition of hydrogen bromide to the C=C bond	67
C=CCCC(C=C)Oc1cccc([N+](=O)[O-])c1 + water, O -> C=CCCC(C=C)Oc1ccccc1 + nitric acid, O[N+](=O)[O-]	reverse of the nitration of the aromatic ring with nitric acid	125
C=CC(C)Oc1ccccc1 + 1-butene, C=CCC -> C=CCCC(C=C)Oc1ccccc1 + methane, C	reverse of the exchange of groups with methane	-16
C=CCCC(Oc1ccccc1)C(C)O -> C=CCCC(C=C)Oc1ccccc1 + water, O	reverse of the addition of water to the C=C bond	56
ethylene, C=C + C=CC(CCC)Oc1ccccc1 -> C=CCCC(C=C)Oc1ccccc1 + methane, C	reverse of the exchange of groups with methane	-26
CS(=O)(=O)c1cc2[nH]cc(F)c2cc1Cl + hydrogen chloride, Cl -> CS(=O)(=O)c1ccc2c(F)c[nH]c2c1 + chlorine, ClCl	reverse of the chlorination of the aromatic ring	105
CS(=O)(=O)c1cc2[nH]cc(F)c2cc1[N+](=O)[O-] + water, O -> CS(=O)(=O)c1ccc2c(F)c[nH]c2c1 + nitric acid, O[N+](=O)[O-]	reverse of the nitration of the aromatic ring with nitric acid	97
O=S(=O)(CCl)c1ccc2c(F)c[nH]c2c1 + hydrogen chloride, Cl -> CS(=O)(=O)c1ccc2c(F)c[nH]c2c1 + chlorine, ClCl	reverse of the chlorination of a saturated carbon	98
CS(=O)(=O)c1cc([N+](=O)[O-])c2c(F)c[nH]c2c1 + water, O -> CS(=O)(=O)c1ccc2c(F)c[nH]c2c1 + nitric acid, O[N+](=O)[O-]	reverse of the nitration of the aromatic ring with nitric acid	103
CS(=O)(=O)c1cc(Cl)c2c(F)c[nH]c2c1 + hydrogen chloride, Cl -> CS(=O)(=O)c1ccc2c(F)c[nH]c2c1 + chlorine, ClCl	reverse of the chlorination of the aromatic ring	114
CC(=O)N1CCN(SCCl)CC1 + hydrogen chloride, Cl -> CSN1CCN(C(C)=O)CC1 + chlorine, ClCl	reverse of the chlorination of a saturated carbon	114
ethane, CC + CSN1CCN(C=O)CC1 -> CSN1CCN(C(C)=O)CC1 + methane, C	reverse of the exchange of groups with methane	-27
CSN1CCN(C(C)=O)C(Cl)C1 + hydrogen chloride, Cl -> CSN1CCN(C(C)=O)CC1 + chlorine, ClCl	reverse of the chlorination of a saturated carbon	133
O=[N+]([O-])c1cc(C(O)Cl)ccc1CO + hydrogen chloride, Cl -> O=[N+]([O-])c1cc(CO)ccc1CO + chlorine, ClCl	reverse of the chlorination of a saturated carbon	136
O=[N+]([O-])c1cc(CO)ccc1C(O)Cl + hydrogen chloride, Cl -> O=[N+]([O-])c1cc(CO)ccc1CO + chlorine, ClCl	reverse of the chlorination of a saturated carbon	129
Nc1cc(CO)ccc1CO + 2 water, O -> O=[N+]([O-])c1cc(CO)ccc1CO + 3 hydrogen, [H][H]	reverse of the reduction of the nitro group with hydrogen	473
methanol, CO + Cc1ccc(CO)c([N+](=O)[O-])c1 -> O=[N+]([O-])c1cc(CO)ccc1CO + methane, C	reverse of the exchange of groups with methane	-16
O=[N+]([O-])c1cc(CO)cc([N+](=O)[O-])c1CO + water, O -> O=[N+]([O-])c1cc(CO)ccc1CO + nitric acid, O[N+](=O)[O-]	reverse of the nitration of the aromatic ring with nitric acid	96
O=[N+]([O-])c1cc(CO)c(Cl)cc1CO + hydrogen chloride, Cl -> O=[N+]([O-])c1cc(CO)ccc1CO + chlorine, ClCl	reverse of the chlorination of the aromatic ring	121
O=[N+]([O-])c1cc(CO)cc(Cl)c1CO + hydrogen chloride, Cl -> O=[N+]([O-])c1cc(CO)ccc1CO + chlorine, ClCl	reverse of the chlorination of the aromatic ring	112
O=[N+]([O-])c1c(CO)ccc(CO)c1[N+](=O)[O-] + water, O -> O=[N+]([O-])c1cc(CO)ccc1CO + nitric acid, O[N+](=O)[O-]	reverse of the nitration of the aromatic ring with nitric acid	87